Computed geometry of CC(=O)[C@@H]1CC[C@@H](C=O)C[C@@H]1N, C9H15NO2 (gas phase, Å, at the energy minimum):

Rotational constants (GHz): 2.008, 0.539, 0.461

27
CC(=O)[C@@H]1CC[C@@H](C=O)C[C@@H]1N
C 0.0105 -1.9411 -2.8348
C 0.8371 -1.5414 -1.6379
O 2.0277 -1.7769 -1.5986
C 0.1150 -0.8475 -0.4972
C -0.6919 0.3661 -0.9775
C -1.4683 0.9929 0.1759
C -0.5403 1.3548 1.3234
C -1.2656 1.9571 2.4926
O -2.4592 2.1320 2.5514
C 0.2510 0.1296 1.7940
C 1.0574 -0.4851 0.6536
N 2.0558 0.4810 0.1964
H -0.9672 -2.3166 -2.5363
H -0.1537 -1.0648 -3.4631
H 0.5479 -2.6893 -3.4093
H -0.6019 -1.5880 -0.1167
H -1.3853 0.0678 -1.7640
H -0.0042 1.0995 -1.4015
H -2.2236 0.2918 0.5413
H -2.0068 1.8777 -0.1626
H 0.1888 2.1008 0.9870
H -0.6200 2.2357 3.3484
H 0.9242 0.4005 2.6122
H -0.4428 -0.6199 2.1849
H 1.5159 -1.4126 1.0138
H 2.6759 0.0186 -0.4561
H 2.6233 0.7774 0.9807